Isomers (calculated, gas phase, 298.15 K)

**C13H20N6O3 (±0.3 kcal/mol)**

isomer: ΔH relative to the lowest isomer listed (kcal/mol)
- CCO[C@@H]1C[C@@H]2COC[C@@H]2N(/C=N/c2ncnc(NO)n2)C1: 0.0
- CCO[C@@H]1C[C@@H]2COC[C@H]2N(/C=N\c2ncnc(NO)n2)C1: 8.4
- CCO[C@@H]1C[C@@H]2COC[C@@H]2N(/C=N\c2ncnc(NO)n2)C1: 7.5
- CCO[C@@H]1C[C@@H]2COC[C@H]2N(/C=N/c2ncnc(NO)n2)C1: 3.1

**C6H9FO4S (±0.2 kcal/mol)**

- CS(=O)(=O)CC(=O)/C=C(/O)CF: 6.3
- CS(=O)(=O)CC(=O)/C=C(\O)CF: 0.0

**C17H31N3O2 (±0.3 kcal/mol)**

- CNCCO[C@@H]1CCCC[C@H]1NC(=O)[C@@H]1CCN[C@@H]2CC[C@@H]21: 3.3
- CNCCO[C@@H]1CCCC[C@@H]1NC(=O)[C@@H]1CCN[C@@H]2CC[C@H]21: 7.0
- CNCCO[C@@H]1CCCC[C@@H]1NC(=O)[C@@H]1CCN[C@@H]2CC[C@@H]21: 3.1
- CNCCO[C@@H]1CCCC[C@@H]1NC(=O)[C@@H]1CCN[C@H]2CC[C@H]21: 0.0

**C4H9ClSi (±0.16 kcal/mol)**

- [SiH3][C@@H]1CC[C@@H]1Cl: 0.0
- [SiH3][C@@H]1CC[C@H]1Cl: 0.3